Computed conformers of CN[C@@H]1CC[C@@H]2O[C@@H](C(C)C)C[C@H](C(F)(F)F)[C@@H]2C1 (isolated molecules, atoms numbered as in the SMILES, hydrogens last, ±0.1 kcal/mol)

conformer: shape | relative energy (kcal/mol)
- 1: C1-N2-C3-C4 -166°; O7-C8-C9-C10 -169°; C12-C13-C14-F15 68°; N2 on C3 equatorial; O7 on C6 axial; C13 on C18 equatorial; C5 on C6 equatorial; C9 on C8 axial; C14 on C13 equatorial; C19 on C18 axial | 0.00
- 2: C1-N2-C3-C4 -72°; O7-C8-C9-C10 -169°; C12-C13-C14-F15 68°; N2 on C3 equatorial; O7 on C6 axial; C13 on C18 equatorial; C5 on C6 equatorial; C9 on C8 axial; C14 on C13 equatorial; C19 on C18 axial | 0.03
- 3: C1-N2-C3-C4 64°; O7-C8-C9-C10 -170°; C12-C13-C14-F15 -173°; N2 on C3 equatorial; O7 on C6 axial; C13 on C18 equatorial; C5 on C6 equatorial; C9 on C8 axial; C14 on C13 equatorial; C19 on C18 axial | 1.63
- 4: C1-N2-C3-C4 -73°; O7-C8-C9-C10 87°; C12-C13-C14-F15 -174°; N2 on C3 equatorial; O7 on C6 axial; C13 on C18 equatorial; C5 on C6 equatorial; C9 on C8 axial; C14 on C13 equatorial; C19 on C18 axial | 4.00
- 5: C1-N2-C3-C4 -174°; O7-C8-C9-C10 88°; C12-C13-C14-F15 -174°; N2 on C3 equatorial; O7 on C6 axial; C13 on C18 equatorial; C5 on C6 equatorial; C9 on C8 axial; C14 on C13 equatorial; C19 on C18 axial | 4.39